Conformers, computed (gas phase, atoms numbered as in the SMILES, hydrogens last, ±0.4 kJ/mol)

CC(=O)Nc1nc(N(O)C#N)ncc1Br

conformer  shape                                                                                                      energy above the lowest (kJ/mol)
1          C1-C2-N4-C5 0°; C2-N4-C5-N6 0°; N6-C7-N8-O9 171°; C7-N8-O9-H20 8°; hydrogen bond O9-H···N12 1.93 Å         0.0
2          C1-C2-N4-C5 1°; C2-N4-C5-N6 -1°; N6-C7-N8-O9 -10°; C7-N8-O9-H20 6°; hydrogen bond O9-H···N6 1.92 Å         11.5
3          C1-C2-N4-C5 177°; C2-N4-C5-N6 -3°; N6-C7-N8-O9 9°; C7-N8-O9-H20 -7°; hydrogen bond O9-H···N6 1.91 Å        13.0
4          C1-C2-N4-C5 -172°; C2-N4-C5-N6 127°; N6-C7-N8-O9 -171°; C7-N8-O9-H20 -6°; hydrogen bond O9-H···N12 1.93 Å  20.2
5          C1-C2-N4-C5 -177°; C2-N4-C5-N6 126°; N6-C7-N8-O9 11°; C7-N8-O9-H20 -13°; hydrogen bond O9-H···N6 1.95 Å    27.2

NCN(C(=O)C(F)(F)c1cc[nH]c1)c1ccncn1

conformer  shape                                                                                       energy above the lowest (kJ/mol)
1          H20-N1-C2-N3 -60°; N1-C2-N3-C4 90°; C2-N3-C4-O5 -164°; N3-C4-C6-F7 52°; C4-C6-C9-C10 -50°   0.0
2          H20-N1-C2-N3 64°; N1-C2-N3-C4 -91°; C2-N3-C4-O5 163°; N3-C4-C6-F7 -50°; C4-C6-C9-C10 -134°  3.1
3          H20-N1-C2-N3 -57°; N1-C2-N3-C4 -74°; C2-N3-C4-O5 -11°; N3-C4-C6-F7 -30°; C4-C6-C9-C10 37°   12.0
4          H20-N1-C2-N3 -62°; N1-C2-N3-C4 76°; C2-N3-C4-O5 -8°; N3-C4-C6-F7 70°; C4-C6-C9-C10 -55°     16.1
5          H20-N1-C2-N3 63°; N1-C2-N3-C4 78°; C2-N3-C4-O5 -9°; N3-C4-C6-F7 104°; C4-C6-C9-C10 86°      17.2

CC(=O)O/C=C/c1cccs1

conformer  shape                                                 energy above the lowest (kJ/mol)
1          C1-C2-O4-C5 180°; C2-O4-C5-C6 180°; C5-C6-C7-C8 180°  0.0
2          C1-C2-O4-C5 180°; C2-O4-C5-C6 180°; C5-C6-C7-C8 0°    3.9
3          C1-C2-O4-C5 -180°; C2-O4-C5-C6 0°; C5-C6-C7-C8 179°   13.4
4          C1-C2-O4-C5 -178°; C2-O4-C5-C6 4°; C5-C6-C7-C8 -28°   17.8
5          C1-C2-O4-C5 6°; C2-O4-C5-C6 -145°; C5-C6-C7-C8 -174°  26.7

CC(=O)O/C=C\c1cccs1

conformer  shape                                                   energy above the lowest (kJ/mol)
1          C1-C2-O4-C5 -179°; C2-O4-C5-C6 180°; C5-C6-C7-C8 -180°  0.0
2          C1-C2-O4-C5 -179°; C2-O4-C5-C6 -178°; C5-C6-C7-C8 -2°   4.6

O=[N+]([O-])[C@@H]1CN(C2CC2)CCO1

conformer  shape                                                                         energy above the lowest (kJ/mol)
1          O1-N2-C4-C5 124°; C5-N6-C7-C8 -84°; N2 on C4 axial; C7 on N6 equatorial       0.0
2          O1-N2-C4-C5 -74°; C5-N6-C7-C8 153°; N2 on C4 equatorial; C7 on N6 equatorial  13.8
3          O1-N2-C4-C5 125°; C5-N6-C7-C8 146°; N2 on C4 axial; C7 on N6 equatorial       18.3
4          O1-N2-C4-C5 125°; C5-N6-C7-C8 50°; N2 on C4 axial; C7 on N6 equatorial        18.7
5          O1-N2-C4-C5 -73°; C5-N6-C7-C8 -52°; N2 on C4 equatorial; C7 on N6 equatorial  31.1

CSCSSCBr

conformer  shape                                                                   energy above the lowest (kJ/mol)
1          C1-S2-C3-S4 -62°; S2-C3-S4-S5 -67°; C3-S4-S5-C6 88°; S4-S5-C6-Br7 63°   0.0
2          C1-S2-C3-S4 -76°; S2-C3-S4-S5 165°; C3-S4-S5-C6 -95°; S4-S5-C6-Br7 73°  0.1
3          C1-S2-C3-S4 76°; S2-C3-S4-S5 -164°; C3-S4-S5-C6 -90°; S4-S5-C6-Br7 75°  1.0
4          C1-S2-C3-S4 -75°; S2-C3-S4-S5 157°; C3-S4-S5-C6 88°; S4-S5-C6-Br7 -76°  1.1
5          C1-S2-C3-S4 65°; S2-C3-S4-S5 62°; C3-S4-S5-C6 93°; S4-S5-C6-Br7 -76°    2.7